# Binding of pairs of molecules (computed, gas phase, best geometry found, against the relaxed molecules far apart, ±0.1 kcal/mol)

{"pair": "ethane, CC with nitromethane, C[N+](=O)[O-]", "energy_gained_on_contact_kcal_per_mol": 2.0}
{"pair": "O=C=C/C=C/F with chloroform, ClC(Cl)Cl", "energy_gained_on_contact_kcal_per_mol": 3.4}